Electron affinities of radicals, calculated (gas phase, 298.15 K, ±0.6 kcal/mol)

radical	anion	electron affinity (kcal/mol)
CCOc1cc(C)c(C(=O)O)c(B([O])O)c1	CCOc1cc(C)c(C(=O)O)c(B([O-])O)c1	78.4
CCOc1cc(CC2=NN=N[N]2)on1	CCOc1cc(Cc2nnn[n-]2)on1	100.5